Geometry (calculated, gas phase, Å, at the energy minimum):

CC(C)(C)c1cccc2ccc(C(=O)O)cc12, C15H16O2

33
CC(C)(C)c1cccc2ccc(C(=O)O)cc12 C15H16O2
H -2.12 2.33 0.92
C -1.20 1.81 -2.27
H 0.14 0.58 -4.18
C -1.37 1.13 2.80
C 0.83 -0.88 -0.67
H 1.64 -0.05 1.61
H 1.20 1.56 2.18
C 2.40 -2.54 -1.66
H -2.52 3.18 -1.32
H -1.37 2.18 -3.27
H 3.18 -3.71 -0.44
H -2.43 1.04 2.60
H 1.72 -1.33 -3.92
H -2.05 -1.23 1.73
C -0.07 0.21 -0.77
C -0.74 0.80 0.36
C 0.93 0.50 2.23
C 1.21 -0.89 -3.07
H -1.18 0.74 3.80
C -1.84 2.36 -1.19
H -1.09 2.18 2.79
C -1.60 1.85 0.11
H 1.06 -1.32 0.28
C -0.31 0.72 -2.08
C -0.53 0.32 1.80
C -0.99 -1.14 1.96
H 1.06 0.17 3.26
C 0.34 0.16 -3.20
C 1.46 -1.41 -1.78
H -0.84 -1.45 3.00
H -0.46 -1.84 1.33
O 2.99 -3.05 -2.58
O 2.55 -2.98 -0.39

Rotational constants (GHz): 0.702, 0.371, 0.257

CC(C)(C)c1cccc2ccc(S)cc12, C14H16S

31
CC(C)(C)c1cccc2ccc(S)cc12 C14H16S
H -2.39 1.04 -1.15
C 0.90 1.93 -0.35
H 2.06 2.07 2.83
C 0.25 0.71 -0.38
C -0.33 -2.05 2.14
H -0.81 0.89 -3.67
H 0.36 -2.09 4.20
H -0.87 -1.78 0.13
H 2.04 3.40 0.74
H 0.91 2.54 -1.24
C -0.45 0.25 -1.66
H 0.17 -1.87 -1.49
C 0.92 0.45 1.99
H -2.21 -0.63 -0.65
C 0.94 -0.30 3.19
C -0.31 1.27 -2.79
H -0.33 -1.36 -3.10
C 0.26 -0.07 0.84
H 0.74 1.44 -3.06
C -0.36 -1.34 0.97
C -1.96 0.08 -1.43
C 0.19 -1.05 -2.19
H 1.45 0.11 4.05
H 1.24 -0.87 -2.44
S -1.08 -3.64 2.33
H -0.76 2.23 -2.53
C 0.33 -1.53 3.28
H -2.43 -0.25 -2.36
C 1.56 1.71 1.94
H -1.55 -3.73 1.09
C 1.55 2.43 0.79

Rotational constants (GHz): 0.769, 0.429, 0.294

CC(C)c1ccc2cccc(Br)c2c1, C13H13Br

27
CC(C)c1ccc2cccc(Br)c2c1 C13H13Br
H -1.26 1.45 0.70
Br -3.89 0.90 0.48
H 2.76 3.35 0.14
C -3.57 -1.62 -0.72
C 2.26 2.46 -0.25
H -4.65 -1.63 -0.72
C -1.48 -2.71 -1.26
H 3.06 0.67 1.70
H 1.65 2.76 -1.10
H -0.93 -3.55 -1.66
C 0.65 0.62 0.28
C -2.85 -2.72 -1.25
C 2.29 1.38 2.01
C -0.77 -1.61 -0.75
H 2.42 -0.51 -0.28
C 1.42 1.79 0.83
H 2.80 2.25 2.44
H 1.18 -2.43 -1.16
H 1.69 0.92 2.80
H 0.68 2.52 1.18
C -1.47 -0.49 -0.21
H -3.40 -3.56 -1.64
C -2.88 -0.55 -0.22
H 3.03 1.78 -0.62
C 0.65 -1.58 -0.75
C -0.72 0.61 0.30
C 1.34 -0.50 -0.26

Rotational constants (GHz): 0.745, 0.349, 0.250